Isomers, calculated (isolated molecules, 298.15 K, machine-learned potential, ±0.19 kcal/mol):

C10H14N6O3S

{"isomer": "O=[N+]([O-])[C@@]1(/C=N/O)CC[C@H](/N=C/c2nncs2)CNC1", "delta_h_relative_to_the_lowest_isomer_listed_kcal_per_mol": 0.0}
{"isomer": "O=[N+]([O-])[C@@]1(/C=N\\O)CC[C@@H](/N=C/c2nncs2)CNC1", "delta_h_relative_to_the_lowest_isomer_listed_kcal_per_mol": 2.1}
{"isomer": "O=[N+]([O-])[C@@]1(/C=N/O)CC[C@@H](/N=C\\c2nncs2)CNC1", "delta_h_relative_to_the_lowest_isomer_listed_kcal_per_mol": 6.0}
{"isomer": "O=[N+]([O-])[C@@]1(/C=N/O)CC[C@H](/N=C\\c2nncs2)CNC1", "delta_h_relative_to_the_lowest_isomer_listed_kcal_per_mol": 7.1}

C6H7ClO

{"isomer": "C=C(Cl)/C=C/C(C)=O", "delta_h_relative_to_the_lowest_isomer_listed_kcal_per_mol": 0.0}
{"isomer": "C=C(Cl)/C=C\\C(C)=O", "delta_h_relative_to_the_lowest_isomer_listed_kcal_per_mol": 7.0}

C8H10

{"isomer": "C#CC/C=C/CC=C", "delta_h_relative_to_the_lowest_isomer_listed_kcal_per_mol": 0.0}
{"isomer": "C#CC/C=C\\CC=C", "delta_h_relative_to_the_lowest_isomer_listed_kcal_per_mol": 1.8}

C5H5NO4

{"isomer": "O=C/C=C/C(=O)C[N+](=O)[O-]", "delta_h_relative_to_the_lowest_isomer_listed_kcal_per_mol": 0.0}
{"isomer": "O=C/C=C\\C(=O)C[N+](=O)[O-]", "delta_h_relative_to_the_lowest_isomer_listed_kcal_per_mol": 2.6}